# Computed conformers (isolated molecules, atoms numbered as in the SMILES, hydrogens last, machine-learned potential, ±0.004 eV)

## N#C[C@@H]1OCC[C@@H]2NCN(/C=C\[C@@H]3CCCOC3)[C@@H](C(F)(F)F)[C@@H]21

conformer: shape | ΔE (eV)
- 1: C9-N10-C11-C12 105°; C11-C12-C13-C14 -106°; N10-C19-C20-F21 169°; C2 on C3 axial; N8 on C7 axial; C19 on C24 equatorial; C12 on C13 axial | 0.000
- 2: C9-N10-C11-C12 -62°; C11-C12-C13-C14 -121°; N10-C19-C20-F21 -166° | 0.026
- 3: C9-N10-C11-C12 -151°; C11-C12-C13-C14 -115°; N10-C19-C20-F21 67° | 0.108
- 4: C9-N10-C11-C12 -75°; C11-C12-C13-C14 -108°; N10-C19-C20-F21 61°; C2 on C3 axial; N8 on C7 axial; C19 on C24 equatorial; C12 on C13 axial | 0.149

## N#C[C@@H]1OCC[C@H]2NCN(/C=C/[C@H]3CCCOC3)[C@@H](C(F)(F)F)[C@@H]12

- 1: C9-N10-C11-C12 -157°; C11-C12-C13-C14 -115°; N10-C19-C20-F21 -68° | 0.000
- 2: C9-N10-C11-C12 19°; C11-C12-C13-C14 -101°; N10-C19-C20-F21 173° | 0.041
- 3: C9-N10-C11-C12 7°; C11-C12-C13-C14 127°; N10-C19-C20-F21 -48° | 0.119
- 4: C9-N10-C11-C12 -168°; C11-C12-C13-C14 125°; N10-C19-C20-F21 75° | 0.157
- 5: C9-N10-C11-C12 7°; C11-C12-C13-C14 126°; N10-C19-C20-F21 -67° | 0.190

## C/N=C(/Cc1ccc(C)cc1)c1ccccc1

- 1: N2-C3-C4-C5 -111°; C3-C4-C5-C6 73°; N2-C3-C12-C13 -113° | 0.000
- 2: N2-C3-C4-C5 112°; C3-C4-C5-C6 104°; N2-C3-C12-C13 97° | 0.001
- 3: N2-C3-C4-C5 112°; C3-C4-C5-C6 103°; N2-C3-C12-C13 -71° | 0.001
- 4: N2-C3-C4-C5 110°; C3-C4-C5-C6 -67°; N2-C3-C12-C13 -105° | 0.004

## C[Si](C)(C)[C@@]12CCCC[C@@H]([C@H](OC(N)=O)c3nccs3)[C@@H]1OC2

- 1: C1-Si2-C5-C6 50°; C9-C10-C11-O12 52°; C10-C11-O12-C13 168°; C11-O12-C13-N14 177°; O12-C13-N14-H43 -21° | 0.000
- 2: C1-Si2-C5-C6 157°; C9-C10-C11-O12 170°; C10-C11-O12-C13 77°; C11-O12-C13-N14 -170°; O12-C13-N14-H43 28° | 0.018
- 3: C1-Si2-C5-C6 -68°; C9-C10-C11-O12 55°; C10-C11-O12-C13 146°; C11-O12-C13-N14 178°; O12-C13-N14-H43 168° | 0.069
- 4: C1-Si2-C5-C6 -70°; C9-C10-C11-O12 168°; C10-C11-O12-C13 78°; C11-O12-C13-N14 -170°; O12-C13-N14-H43 166° | 0.081
- 5: C1-Si2-C5-C6 176°; C9-C10-C11-O12 -44°; C10-C11-O12-C13 106°; C11-O12-C13-N14 178°; O12-C13-N14-H43 10° | 0.099

## C[Si](C)(C)[C@@]12CCCC[C@@H]([C@H](OC(N)=O)c3nccs3)[C@H]1OC2

- 1: C1-Si2-C5-C6 171°; C9-C10-C11-O12 -47°; C10-C11-O12-C13 143°; C11-O12-C13-N14 178°; O12-C13-N14-H43 -17° | 0.000
- 2: C1-Si2-C5-C6 54°; C9-C10-C11-O12 -46°; C10-C11-O12-C13 145°; C11-O12-C13-N14 173°; O12-C13-N14-H43 170° | 0.007
- 3: C1-Si2-C5-C6 49°; C9-C10-C11-O12 -46°; C10-C11-O12-C13 148°; C11-O12-C13-N14 179°; O12-C13-N14-H43 -17° | 0.018
- 4: C1-Si2-C5-C6 -64°; C9-C10-C11-O12 -56°; C10-C11-O12-C13 112°; C11-O12-C13-N14 -179°; O12-C13-N14-H43 -167° | 0.027
- 5: C1-Si2-C5-C6 171°; C9-C10-C11-O12 46°; C10-C11-O12-C13 173°; C11-O12-C13-N14 173°; O12-C13-N14-H43 -21° | 0.089

## C[Si](C)(C)[C@@]12CCCC[C@H]([C@@H](OC(N)=O)c3nccs3)[C@H]1OC2

- 1: C1-Si2-C5-C6 -60°; C9-C10-C11-O12 -51°; C10-C11-O12-C13 -151°; C11-O12-C13-N14 175°; O12-C13-N14-H43 166° | 0.000
- 2: C1-Si2-C5-C6 64°; C9-C10-C11-O12 171°; C10-C11-O12-C13 -76°; C11-O12-C13-N14 178°; O12-C13-N14-H43 -166° | 0.010
- 3: C1-Si2-C5-C6 175°; C9-C10-C11-O12 -171°; C10-C11-O12-C13 -71°; C11-O12-C13-N14 169°; O12-C13-N14-H43 -28° | 0.031
- 4: C1-Si2-C5-C6 57°; C9-C10-C11-O12 55°; C10-C11-O12-C13 -157°; C11-O12-C13-N14 -178°; O12-C13-N14-H43 19° | 0.042
- 5: C1-Si2-C5-C6 -55°; C9-C10-C11-O12 166°; C10-C11-O12-C13 -154°; C11-O12-C13-N14 -178°; O12-C13-N14-H43 17° | 0.058